Distorted molecules: calculated positions (Å), relaxed positions (Å), forces (eV/Å, ±0.009) and work on the way back, half of force times distance (eV); atoms in the order of the SMILES, hydrogens last

# CCSC(=O)CCl

atom x y z x0 y0 z0 Fx Fy Fz work
C1 2.07 0.74 -0.08 2.03 0.73 -0.07 -1.93 -0.58 1.89 0.05
C2 1.26 -0.13 -1.07 1.26 -0.11 -1.07 -0.36 0.21 2.11 0.00
S3 -0.52 0.28 -1.07 -0.50 0.29 -1.12 1.04 0.40 -0.83 0.03
C4 -1.00 -0.58 0.34 -1.03 -0.58 0.32 -2.73 1.33 -0.98 0.05
O5 -0.30 -1.27 0.98 -0.31 -1.28 1.00 1.21 -1.47 1.62 0.02
C6 -2.53 -0.34 0.64 -2.49 -0.37 0.64 2.02 -0.65 0.73 0.05
Cl7 -2.68 1.04 1.73 -2.65 1.02 1.74 -0.08 0.23 0.22 0.00
H8 1.93 1.79 -0.30 1.93 1.79 -0.30 0.11 -0.01 0.01 0.00
H9 3.12 0.48 -0.08 3.08 0.47 -0.09 0.28 -0.10 -0.07 0.00
H10 1.64 0.54 0.99 1.65 0.56 0.94 0.98 0.46 -1.94 0.06
H11 1.61 0.05 -2.03 1.62 0.05 -2.08 0.47 0.17 -1.96 0.05
H12 1.37 -1.18 -0.82 1.34 -1.17 -0.83 -0.13 0.02 -0.11 0.00
H13 -3.08 -0.13 -0.24 -3.07 -0.15 -0.25 -0.48 0.13 -0.83 0.00
H14 -2.86 -1.23 1.14 -2.87 -1.24 1.16 -0.39 -0.16 0.14 0.00

Sum of the work: 0.31 eV. Energy above the relaxed shape: 0.33 eV

# CC(C)(C)[C@@H]1C=C[C@@H](C(N)=O)C=C1

atom x y z x0 y0 z0 Fx Fy Fz work
C1 1.82 -1.37 -0.60 1.81 -1.26 -0.59 -3.32 7.86 1.62 0.46
C2 0.54 -1.82 0.07 0.54 -1.77 0.08 -1.70 2.43 -0.25 0.06
C3 -0.20 -2.84 -0.75 -0.11 -2.83 -0.81 6.88 0.06 -4.89 0.46
C4 0.87 -2.34 1.40 0.89 -2.42 1.42 -0.49 -5.73 0.06 0.22
C5 -0.54 -0.55 0.27 -0.47 -0.60 0.32 1.73 -1.84 2.11 0.16
C6 -0.98 -0.04 -1.03 -0.97 0.00 -0.97 0.20 -1.34 2.91 0.06
C7 -0.76 1.19 -1.30 -0.75 1.26 -1.34 0.25 5.71 -2.98 0.26
C8 -0.02 2.28 -0.46 -0.03 2.27 -0.49 1.72 -1.42 -0.46 0.01
C9 -0.87 3.50 -0.36 -0.91 3.53 -0.43 1.07 1.77 -5.47 0.20
N10 -1.75 3.55 0.59 -1.76 3.59 0.62 -3.46 1.98 2.55 0.10
O11 -0.84 4.34 -1.31 -0.85 4.39 -1.29 0.08 -1.39 2.32 -0.01
C12 0.34 1.74 0.92 0.31 1.72 0.86 -1.58 -1.47 -4.69 0.18
C13 0.12 0.49 1.22 0.09 0.45 1.22 -1.44 -2.52 -0.21 0.07
H14 1.59 -0.75 -1.49 1.58 -0.78 -1.55 0.09 -0.75 0.00 0.01
H15 2.38 -0.54 0.04 2.32 -0.53 0.04 -0.95 -1.93 -0.78 0.02
H16 2.41 -2.10 -0.79 2.49 -2.09 -0.78 4.04 -4.91 -1.36 0.13
H17 0.55 -3.74 -0.86 0.54 -3.70 -0.88 -1.75 1.20 0.41 0.03
H18 -0.27 -2.51 -1.89 -0.28 -2.46 -1.82 -0.26 -0.44 2.46 0.08
H19 -1.06 -3.11 -0.37 -1.07 -3.16 -0.40 -4.42 -1.51 1.83 0.03
H20 1.61 -3.29 1.22 1.52 -3.29 1.25 -1.73 1.86 0.54 0.09
H21 1.39 -1.78 2.07 1.44 -1.74 2.06 1.30 2.04 1.40 0.07
H22 -0.04 -2.76 1.96 -0.01 -2.75 1.94 1.11 0.47 -0.79 0.03
H23 -1.38 -1.06 0.86 -1.33 -1.07 0.83 0.93 0.73 -0.86 0.03
H24 -1.58 -0.66 -1.60 -1.52 -0.65 -1.63 -0.91 -1.05 -1.39 -0.01
H25 -1.14 1.63 -2.28 -1.13 1.62 -2.29 0.52 -0.65 1.38 0.00
H26 0.91 2.63 -1.07 0.87 2.60 -1.01 -1.56 -0.71 1.16 0.08
H27 -2.42 4.39 0.57 -2.45 4.32 0.62 1.51 -2.10 0.11 0.05
H28 -1.89 2.78 1.23 -1.87 2.81 1.23 0.04 0.38 -0.12 0.01
H29 0.68 2.37 1.57 0.74 2.41 1.57 2.00 3.28 3.42 0.13
H30 0.32 0.13 2.22 0.35 0.15 2.23 0.08 -0.02 -0.03 0.00

Sum of the work: 2.97 eV. Energy above the relaxed shape: 2.95 eV